Calculated proton affinities (isolated molecules, 298.15 K, ±0.02 eV)

COc1cc(CO)nc(Cl)n1

{"ion_formed": "COc1cc(CO)[nH+]c(Cl)n1", "atom": "N", "proton_affinity_ev": 9.622}
{"ion_formed": "COc1cc(CO)nc(Cl)[nH+]1", "atom": "N", "proton_affinity_ev": 9.307}
{"ion_formed": "C[OH+]c1cc(CO)nc(Cl)n1", "atom": "O", "proton_affinity_ev": 7.663}

CS(=O)(=O)c1ccc(N)cn1

{"ion_formed": "CS(=O)(=O)c1ccc(N)c[nH+]1", "atom": "N", "proton_affinity_ev": 9.574}
{"ion_formed": "CS(=O)(=[OH+])c1ccc(N)cn1", "atom": "O", "proton_affinity_ev": 9.005}
{"ion_formed": "CS(=O)(=O)c1ccc([NH3+])cn1", "atom": "N", "proton_affinity_ev": 8.462}

C=Cc1ccno1

{"ion_formed": "C=Cc1cc[nH+]o1", "atom": "N", "proton_affinity_ev": 8.989}

C#Cc1oc(-c2ccccc2)cc1N

{"ion_formed": "C#Cc1oc(-c2ccccc2)cc1[NH3+]", "atom": "N", "proton_affinity_ev": 9.076}

CN(C)c1cocc1Cl

{"ion_formed": "C[NH+](C)c1cocc1Cl", "atom": "N", "proton_affinity_ev": 9.487}

CS(=O)(=O)c1cc([N+](=O)[O-])no1

{"ion_formed": "CS(=O)(=O)c1cc([N+](=O)[O-])[nH+]o1", "atom": "N", "proton_affinity_ev": 7.862}
{"ion_formed": "CS(=O)(=[OH+])c1cc([N+](=O)[O-])no1", "atom": "O", "proton_affinity_ev": 7.666}

CN(C)c1ccsc1

{"ion_formed": "C[NH+](C)c1ccsc1", "atom": "N", "proton_affinity_ev": 9.650}